# Computed conformers of C#CC[SiH2]Cc1ccc([N+](=O)[O-])cc1 (gas phase, atoms numbered as in the SMILES, hydrogens last, ±0.4 kJ/mol)

{"conformer": "1", "shape": "C2-C3-Si4-C5 -56°; C3-Si4-C5-C6 -57°; Si4-C5-C6-C7 -85°; C8-C9-N10-O11 1°", "relative_energy_kj_per_mol": 0.0}
{"conformer": "2", "shape": "C2-C3-Si4-C5 -56°; C3-Si4-C5-C6 180°; Si4-C5-C6-C7 89°; C8-C9-N10-O11 180°", "relative_energy_kj_per_mol": 5.4}
{"conformer": "3", "shape": "C2-C3-Si4-C5 73°; C3-Si4-C5-C6 -54°; Si4-C5-C6-C7 101°; C8-C9-N10-O11 -178°", "relative_energy_kj_per_mol": 6.7}
{"conformer": "4", "shape": "C2-C3-Si4-C5 178°; C3-Si4-C5-C6 57°; Si4-C5-C6-C7 83°; C8-C9-N10-O11 -180°", "relative_energy_kj_per_mol": 7.1}
{"conformer": "5", "shape": "C2-C3-Si4-C5 -180°; C3-Si4-C5-C6 -180°; Si4-C5-C6-C7 89°; C8-C9-N10-O11 180°", "relative_energy_kj_per_mol": 9.0}